Computed geometry (gas phase, Å, at the energy minimum):

**COCOC(=O)[C@@H](N)SC, C5H11NO3S**

Rotational constants (GHz): 1.505, 0.795, 0.713

21
COCOC(=O)[C@@H](N)SC C5H11NO3S
N 0.663 2.566 0.597
H 1.460 -0.411 -3.291
H 0.345 0.966 -3.329
C -1.410 -0.852 1.528
H 0.553 -3.363 0.990
C 0.201 1.762 -0.499
O -1.786 0.453 -0.768
H -0.103 -0.517 -2.453
H 1.100 -1.674 1.067
H -1.332 -0.878 2.616
H 0.964 1.981 1.365
O -0.612 0.280 1.155
C 0.717 0.143 -2.723
S 1.555 0.770 -1.255
C -0.864 0.782 -0.072
H 0.363 -2.440 2.499
H -2.430 -0.704 1.192
O -0.946 -2.011 0.948
H -0.223 2.387 -1.281
C 0.345 -2.383 1.407
H 1.441 3.143 0.307

**COC(=O)[C@@H]1C[C@@H]([C@@](C)(C(F)F)[C@@H]2CC[C@H](N)[C@@H](F)O2)CO1, C14H22F3NO4**

Rotational constants (GHz): 0.393, 0.186, 0.155

44
COC(=O)[C@@H]1C[C@@H]([C@@](C)(C(F)F)[C@@H]2CC[C@H](N)[C@@H](F)O2)CO1 C14H22F3NO4
C 0.127 0.110 1.330
C -1.226 -0.454 -0.708
H -0.821 -2.272 2.226
C -1.833 0.795 -2.618
H -0.405 1.553 -1.138
N 3.007 -1.067 3.160
F 0.910 1.845 3.377
H -0.089 1.180 1.253
C -2.340 -0.069 1.570
H -3.274 -0.465 1.180
H -2.373 1.657 -3.005
H -0.330 -0.884 -1.153
H -3.317 -1.135 -0.795
H 0.809 0.880 -5.680
C 2.559 0.621 1.331
O -0.177 -0.568 -3.750
C 2.596 0.291 2.823
O -2.704 -0.306 -2.566
O -0.150 1.666 -4.015
F -0.070 -2.743 0.445
H -2.099 1.541 -0.625
H 2.411 -1.744 2.700
H 1.821 1.050 -4.238
O 0.233 -0.213 2.730
H 3.528 0.395 0.884
C 1.211 0.490 3.411
H -2.363 1.017 1.498
C 1.025 1.507 -4.820
F -2.204 -2.743 0.879
H 3.267 0.977 3.340
H 2.384 1.693 1.208
H -2.277 -0.322 2.626
H 1.391 0.138 -0.413
H -2.190 -2.122 -1.737
C -0.648 0.517 -3.529
C -1.340 0.997 -1.186
C 1.451 -0.163 0.632
H 1.163 0.162 4.446
H 3.951 -1.238 2.843
H 1.302 2.507 -5.132
C -1.034 -2.110 1.173
C -1.128 -0.630 0.817
H 1.669 -1.230 0.642
C -2.421 -1.111 -1.412

**COC(=O)[C@@H]1C[C@@H]([C@@](C)(C(F)F)[C@@H]2CC[C@H](N)[C@H](F)O2)CO1, C14H22F3NO4**

Rotational constants (GHz): 0.456, 0.169, 0.140

44
COC(=O)[C@@H]1C[C@@H]([C@@](C)(C(F)F)[C@@H]2CC[C@H](N)[C@H](F)O2)CO1 C14H22F3NO4
H 0.659 2.133 -0.116
O 0.087 -1.732 -0.398
C -0.018 -3.986 0.435
H 1.876 1.922 1.602
C -2.788 5.453 -1.463
H -1.623 0.136 0.030
H -2.991 5.732 -0.433
C 0.496 -1.169 0.855
H -1.641 -2.536 0.358
H 0.059 -0.101 -2.073
H 1.080 -4.265 2.253
C 1.305 -2.202 1.631
N 1.079 -4.496 -0.373
F -1.176 -3.177 -1.473
C 2.496 -0.059 -0.260
C -1.781 1.930 -1.123
H 0.713 -4.890 -1.230
C 1.195 0.159 0.519
H -3.586 5.784 -2.117
F 0.476 0.969 2.644
O -1.077 4.009 -0.098
H -1.434 1.610 1.007
H -1.836 5.880 -1.768
H -0.405 -0.942 1.436
H 1.681 -3.731 -0.654
C -0.755 -2.830 -0.220
C -1.212 1.145 0.050
C -1.815 3.426 -0.852
H 3.229 -0.604 0.329
O -0.885 1.737 -2.221
H 1.566 -1.811 2.611
H -2.776 1.599 -1.419
O -2.752 4.027 -1.592
H -0.729 -4.799 0.589
F 2.543 0.290 2.505
C 0.225 0.939 -1.798
C 0.486 -3.483 1.784
H -0.371 -3.283 2.433
C 0.281 1.120 -0.283
C 1.548 0.903 1.805
H 2.294 -0.616 -1.172
H 1.107 1.319 -2.309
H 2.933 0.902 -0.536
H 2.239 -2.413 1.108